**Vibrations of COC(O)(O)Cc1ccc(C)cc1, C10H14O3 (calculated, isolated molecules, harmonic)**

Frequencies (harmonic, cm-1): 13, 24, 53, 64, 74, 98, 160, 196, 229, 292, 317, 333, 367, 368, 416, 418, 484, 517, 538, 570, 651, 674, 731, 775, 806, 838, 857, 863, 904, 965, 988, 1003, 1035, 1043, 1066, 1082, 1101, 1131, 1177, 1190, 1204, 1225, 1230, 1241, 1246, 1307, 1331, 1350, 1368, 1418, 1420, 1444, 1477, 1482, 1495, 1500, 1504, 1528, 1555, 1622, 1666, 3040, 3047, 3074, 3105, 3122, 3127, 3130, 3156, 3165, 3170, 3182, 3197, 3791, 3846
Zero-point energy: 141.8 kcal/mol
Entropy at 298.15 K (vibrations below 60 cm^-1 counted as 60): 495.4 J/(mol K)
Rotational constants (GHz): 1.833, 0.423, 0.393